**Bond lengths and angles of O=C(Nc1nsc(Br)n1)N[C@@H]1CCN[C@@H](B(O)O/C=N\O)O1, computed (gas phase, atoms numbered as in the SMILES, hydrogens last)**

bond: length (Å)
O1=C2: 1.211
C2-N3: 1.401
N3-C4: 1.367
C4:N5: 1.317
N5:S6: 1.652
S6:C7: 1.708
C7-Br8: 1.857
C7:N9: 1.297
C2-N10: 1.361
N10-C11: 1.434
C11-C12: 1.527
C12-C13: 1.522
C13-N14: 1.472
N14-C15: 1.484
C15-B16: 1.591
B16-O17: 1.347
B16-O18: 1.369
O18-C19: 1.352
C19=N20: 1.270
N20-O21: 1.399
C15-O22: 1.412
N9:C4: 1.375
O22-C11: 1.430
N3-H23: 1.006
N10-H24: 1.011
C11-H25: 1.086
C12-H26: 1.093
C12-H27: 1.089
C13-H28: 1.088
C13-H29: 1.090
N14-H30: 1.013
C15-H31: 1.101
O17-H32: 0.971
C19-H33: 1.080
O21-H34: 0.959

angle: value (degrees)
O1-C2-N3: 119.2
O1-C2-N10: 125.2
N3-C2-N10: 115.6
C2-N3-C4: 130.5
N3-C4-N5: 124.2
N3-C4-N9: 116.2
N5-C4-N9: 119.6
C4-N5-S6: 107.7
N5-S6-C7: 91.7
S6-C7-Br8: 122.4
S6-C7-N9: 113.7
Br8-C7-N9: 123.8
C7-N9-C4: 107.3
C2-N10-C11: 119.6